Isomers (computed, gas phase, 298.15 K)

C18H28N3O2P (±1.4 kJ/mol):

{"isomer": "CC(=O)NC[P@@](C)[C@@H]1C[C@@H]2CC[C@@H](Nc3ccccc3)CN[C@@H]2O1", "enthalpy_above_the_lowest_of_these_kj_per_mol": 0}
{"isomer": "CC(=O)NC[P@@](C)[C@@H]1C[C@H]2CC[C@@H](Nc3ccccc3)CN[C@H]2O1", "enthalpy_above_the_lowest_of_these_kj_per_mol": 3}
{"isomer": "CC(=O)NC[P@@](C)[C@@H]1C[C@H]2CC[C@H](Nc3ccccc3)CN[C@H]2O1", "enthalpy_above_the_lowest_of_these_kj_per_mol": 4}
{"isomer": "CC(=O)NC[P@@](C)[C@@H]1C[C@H]2CC[C@@H](Nc3ccccc3)CN[C@@H]2O1", "enthalpy_above_the_lowest_of_these_kj_per_mol": 26}

C16H16O (±3 kJ/mol):

{"isomer": "CC(=O)c1cc2c(c3ccccc13)CCCC2", "enthalpy_above_the_lowest_of_these_kj_per_mol": 0}
{"isomer": "CC(=O)c1cccc(Cc2ccc(C)cc2)c1", "enthalpy_above_the_lowest_of_these_kj_per_mol": 30}
{"isomer": "CC(=O)[C@@H](c1ccccc1)c1ccc(C)cc1", "enthalpy_above_the_lowest_of_these_kj_per_mol": 49}
{"isomer": "Cc1ccc([C@@H]2CCC=C2c2ccco2)cc1", "enthalpy_above_the_lowest_of_these_kj_per_mol": 131}
{"isomer": "Cc1ccc(-c2cccc(C[C@@H]3CO3)c2)cc1", "enthalpy_above_the_lowest_of_these_kj_per_mol": 149}
{"isomer": "c1ccc(Oc2ccc(C3CCC3)cc2)cc1", "enthalpy_above_the_lowest_of_these_kj_per_mol": 166}

C16H24N6O2 (±4 kJ/mol):

{"isomer": "CC(=O)N[C@@H]1C[C@@H]2[C@H](CCC[C@@H]2C(=O)Nc2ccnnn2)[C@@H](N)C1", "enthalpy_above_the_lowest_of_these_kj_per_mol": 0}
{"isomer": "CCO[C@@H](C(C)C)[C@H](C)c1ccccc1NC(=O)Nc1nn[nH]n1", "enthalpy_above_the_lowest_of_these_kj_per_mol": 23}

C11H19N3 (±1 kJ/mol):

{"isomer": "C[C@@H]1CCc2c[nH]cc2[C@H]1[C@@H](C)NN", "enthalpy_above_the_lowest_of_these_kj_per_mol": 0}
{"isomer": "C[C@@H]1CCc2c[nH]cc2[C@H]1[C@H](C)NN", "enthalpy_above_the_lowest_of_these_kj_per_mol": 1}
{"isomer": "C[C@@H]1CCc2c[nH]cc2[C@@H]1[C@@H](C)NN", "enthalpy_above_the_lowest_of_these_kj_per_mol": 5}
{"isomer": "C[C@@H]1CCc2c[nH]cc2[C@@H]1[C@H](C)NN", "enthalpy_above_the_lowest_of_these_kj_per_mol": 7}

C18H29ClN2O2 (±1.4 kJ/mol):

{"isomer": "O=C(N[C@@]12CCCC[C@@H]1CNCC2)[C@H]1CC[C@H]2CCOC[C@@]21Cl", "enthalpy_above_the_lowest_of_these_kj_per_mol": 0}
{"isomer": "O=C(N[C@@]12CCCC[C@@H]1CNCC2)[C@@H]1CC[C@@H]2CCOC[C@@]21Cl", "enthalpy_above_the_lowest_of_these_kj_per_mol": 0}
{"isomer": "O=C(N[C@@]12CCCC[C@@H]1CNCC2)[C@@H]1CC[C@H]2CCOC[C@@]21Cl", "enthalpy_above_the_lowest_of_these_kj_per_mol": 12}
{"isomer": "O=C(N[C@@]12CCCC[C@@H]1CNCC2)[C@@H]1CC[C@@H]2CCOC[C@]21Cl", "enthalpy_above_the_lowest_of_these_kj_per_mol": 16}

C13H25N2OPS (±1.2 kJ/mol):

{"isomer": "CN([C@@H]1[C@@H](/C=N/O)[C@H]1P(C)C)[C@@H]1CCCCCS1", "enthalpy_above_the_lowest_of_these_kj_per_mol": 0}
{"isomer": "CN([C@@H]1[C@@H](/C=N\\O)[C@@H]1P(C)C)[C@@H]1CCCCCS1", "enthalpy_above_the_lowest_of_these_kj_per_mol": 5}
{"isomer": "CN([C@@H]1[C@H](/C=N/O)[C@@H]1P(C)C)[C@@H]1CCCCCS1", "enthalpy_above_the_lowest_of_these_kj_per_mol": 7}
{"isomer": "CN([C@@H]1[C@@H](/C=N/O)[C@@H]1P(C)C)[C@H]1CCCCCS1", "enthalpy_above_the_lowest_of_these_kj_per_mol": 15}